**Computed conformers (gas phase, atoms numbered as in the SMILES, hydrogens last, machine-learned potential, ±0.004 eV)**

O=S(=O)(C1CCCCC1)[C@@H]1CCCCO1

| conformer | shape | relative energy (eV) |
| --- | --- | --- |
| 1 | O1-S2-C4-C5 169°; O1-S2-C10-C11 65°; S2 on C4 equatorial; S2 on C10 axial | 0.000 |
| 2 | O1-S2-C4-C5 44°; O1-S2-C10-C11 70°; S2 on C4 equatorial; S2 on C10 axial | 0.012 |
| 3 | O1-S2-C4-C5 72°; O1-S2-C10-C11 -74°; S2 on C4 axial; S2 on C10 equatorial | 0.060 |
| 4 | O1-S2-C4-C5 169°; O1-S2-C10-C11 -63° | 0.141 |
| 5 | O1-S2-C4-C5 57°; O1-S2-C10-C11 -176°; S2 on C4 equatorial; S2 on C10 axial | 0.158 |

C#Cc1ccc2ccc(C=C)cc2n1

| conformer | shape | relative energy (eV) |
| --- | --- | --- |
| 1 | C8-C9-C10-C11 0° | 0.000 |
| 2 | C8-C9-C10-C11 -179° | 0.033 |

COC(=O)CC(=O)Nc1cccnn1

| conformer | shape | relative energy (eV) |
| --- | --- | --- |
| 1 | C1-O2-C3-O4 -1°; O2-C3-C5-C6 140°; C3-C5-C6-O7 -150°; C5-C6-N8-C9 178°; C6-N8-C9-C10 -2°; hydrogen bond N8-H···O4 1.97 Å | 0.000 |
| 2 | C1-O2-C3-O4 0°; O2-C3-C5-C6 -180°; C3-C5-C6-O7 -179°; C5-C6-N8-C9 180°; C6-N8-C9-C10 -1°; hydrogen bond N8-H···O4 1.90 Å | 0.009 |
| 3 | C1-O2-C3-O4 2°; O2-C3-C5-C6 75°; C3-C5-C6-O7 134°; C5-C6-N8-C9 179°; C6-N8-C9-C10 3° | 0.055 |
| 4 | C1-O2-C3-O4 -5°; O2-C3-C5-C6 -73°; C3-C5-C6-O7 -18°; C5-C6-N8-C9 177°; C6-N8-C9-C10 0° | 0.118 |
| 5 | C1-O2-C3-O4 2°; O2-C3-C5-C6 49°; C3-C5-C6-O7 66°; C5-C6-N8-C9 180°; C6-N8-C9-C10 0° | 0.119 |

C#CCNC(=O)[C@@H](CBr)[N+](=O)[O-]

| conformer | shape | relative energy (eV) |
| --- | --- | --- |
| 1 | C2-C3-N4-C5 154°; C3-N4-C5-O6 -1°; N4-C5-C7-C8 -171°; C5-C7-C8-Br9 -172°; C5-C7-N10-O11 84°; hydrogen bond N4-H···O11 2.20 Å | 0.000 |
| 2 | C2-C3-N4-C5 -120°; C3-N4-C5-O6 -3°; N4-C5-C7-C8 -93°; C5-C7-C8-Br9 -173°; C5-C7-N10-O11 -70°; hydrogen bond N4-H···O11 2.07 Å | 0.011 |
| 3 | C2-C3-N4-C5 122°; C3-N4-C5-O6 4°; N4-C5-C7-C8 -93°; C5-C7-C8-Br9 -173°; C5-C7-N10-O11 -70°; hydrogen bond N4-H···O11 2.07 Å | 0.024 |
| 4 | C2-C3-N4-C5 172°; C3-N4-C5-O6 -6°; N4-C5-C7-C8 164°; C5-C7-C8-Br9 -76°; C5-C7-N10-O11 75° | 0.042 |
| 5 | C2-C3-N4-C5 166°; C3-N4-C5-O6 -6°; N4-C5-C7-C8 162°; C5-C7-C8-Br9 -76°; C5-C7-N10-O11 75° | 0.043 |

CN(C)[C@@H]1C(=O)NC(=O)[C@H]1F

| conformer | shape | relative energy (eV) |
| --- | --- | --- |
| 1 | C1-N2-C4-C5 -66° | 0.000 |
| 2 | C1-N2-C4-C5 49° | 0.012 |
| 3 | C1-N2-C4-C5 -174° | 0.024 |

Fc1ccc(-c2cc(OC(F)(F)F)n[nH]2)cc1

| conformer | shape | relative energy (eV) |
| --- | --- | --- |
| 1 | C4-C5-C6-C7 148°; C7-C8-O9-C10 -1°; C8-O9-C10-F11 60° | 0.000 |
| 2 | C4-C5-C6-C7 -149°; C7-C8-O9-C10 -180°; C8-O9-C10-F11 179° | 0.004 |